Reaction enthalpies from bond strengths, computed (isolated molecules, 298.15 K, bond dissociation enthalpies in kJ/mol, from a machine-learned potential, ±2 kJ/mol)

C(#Cc1nccs1)C=Nc1ccccc1OCc1cccnc1 + chlorine, ClCl -> Clc1ncccc1COc1ccccc1N=CC#Cc1nccs1 + hydrogen chloride, Cl
Broken: C-H in C(#Cc1nccs1)C=Nc1ccccc1OCc1cccnc1 451.6, Cl-Cl in chlorine, ClCl 242.0
Formed: C-Cl in Clc1ncccc1COc1ccccc1N=CC#Cc1nccs1 385.3, H-Cl in hydrogen chloride, Cl 431.1
ΔH = 693.6 - 816.4 = -122.8 kJ/mol

ClCCCc1ccccc1 + chlorine, ClCl -> hydrogen chloride, Cl + ClCCCc1cccc(Cl)c1
Broken: H-C in ClCCCc1ccccc1 471.0, Cl-Cl in chlorine, ClCl 242.0
Formed: H-Cl in hydrogen chloride, Cl 431.1, C-Cl in ClCCCc1cccc(Cl)c1 405.9
ΔH = 713.0 - 837.0 = -124.0 kJ/mol

CC(=O)NC(O)C(=O)OCCO + water, O -> ethylene glycol, OCCO + CC(=O)NC(O)C(=O)O
Broken: C-O in CC(=O)NC(O)C(=O)OCCO 393.9, O-H in water, O 496.4
Formed: C-O in ethylene glycol, OCCO 400.5, O-H in CC(=O)NC(O)C(=O)O 478.1
ΔH = 890.3 - 878.6 = 11.7 kJ/mol

CC(=O)Oc1ccnc(C(C)(C)C)n1 + chloromethane, CCl -> methane, C + CC(=O)Oc1cc(Cl)nc(C(C)(C)C)n1
Broken: H-C in CC(=O)Oc1ccnc(C(C)(C)C)n1 446.9, C-Cl in chloromethane, CCl 349.7
Formed: H-C in methane, C 438.0, C-Cl in CC(=O)Oc1cc(Cl)nc(C(C)(C)C)n1 385.7
ΔH = 796.6 - 823.7 = -27.1 kJ/mol